## Calculated geometry (isolated molecules, Å, at the energy minimum)

23
C8H9BFNO3
H 2.20 -0.65 -0.31
O -1.51 -0.28 -2.14
H -3.61 0.50 1.83
H -0.52 -2.02 3.34
H -2.27 0.95 -0.21
H 0.86 -1.54 1.33
N -0.15 0.05 -1.98
H -1.60 -0.29 -3.10
C 0.24 0.02 -0.76
C -2.64 0.06 1.70
C 1.71 0.30 -0.52
F -2.86 -1.04 3.76
O 2.12 1.21 -2.93
H 4.27 1.81 -2.04
C -1.88 0.30 0.56
O 3.81 1.41 -1.30
C -0.61 -0.27 0.41
B 2.55 1.01 -1.66
C -0.88 -1.37 2.55
H 1.81 0.87 0.40
H 1.22 0.86 -3.01
C -0.12 -1.10 1.42
C -2.13 -0.79 2.67
SMILES: O/N=C(/CB(O)O)c1ccc(F)cc1

23
C8H9BFNO3
C 0.97 0.24 3.08
H -0.99 -0.46 2.57
N -2.07 -0.35 0.29
C -0.51 -1.02 -1.49
B -0.64 0.10 -2.60
C 2.19 0.65 2.58
O -3.01 -0.73 -0.71
O -1.83 0.71 -2.87
C 0.20 -0.12 0.82
H 0.81 0.22 4.15
H 1.64 0.32 -0.72
H 3.42 1.00 0.87
C -0.86 -0.51 -0.13
F 3.16 1.01 3.43
C 1.45 0.29 0.34
H 0.50 -1.43 -1.48
C -0.03 -0.14 2.20
H -1.20 -1.83 -1.74
C 2.45 0.68 1.22
O 0.47 0.47 -3.30
H -3.84 -0.62 -0.25
H 0.27 1.15 -3.95
H -2.52 0.37 -2.29
SMILES: O/N=C(\CB(O)O)c1ccc(F)cc1

14
C4H6BrNO2
N 0.69 -1.66 -0.33
C 0.55 0.78 -0.23
H -1.50 1.44 -0.72
H -0.15 2.52 -1.37
Br -2.57 -0.62 0.90
C 0.21 -0.60 0.21
H -0.51 -0.10 2.16
O 0.10 1.83 0.63
O 1.51 -1.34 -1.41
H 1.82 -2.21 -1.69
C -0.68 -0.83 1.38
H 1.56 0.89 -0.60
H -0.58 -1.84 1.74
C -0.46 1.74 -0.68
SMILES: O/N=C(/CBr)[C@H]1CO1

21
C8H7F3N2O
C -0.49 -0.94 0.43
N -0.45 -1.75 1.42
H 1.02 0.81 1.92
C 1.27 0.79 0.87
H -1.64 -1.07 -1.39
C 0.99 -0.02 -1.35
H 2.80 2.29 1.05
O 0.78 -1.75 2.07
C 2.02 0.83 -1.74
F -1.96 1.39 -0.64
H 0.52 -0.65 -2.09
H 2.35 0.86 -2.77
N 2.66 1.64 -0.90
F -3.77 0.23 -0.75
C -2.59 0.33 -0.13
C 2.28 1.62 0.38
C 0.61 -0.05 -0.01
C -1.80 -0.94 -0.32
F -2.83 0.59 1.15
H 0.65 -2.43 2.74
H -2.41 -1.76 0.05
SMILES: O/N=C(/CC(F)(F)F)c1ccncc1

21
C8H7F3N2O
C 2.11 0.30 -0.13
C 0.59 -1.51 0.14
N -0.00 2.07 0.05
C 3.12 -0.64 -0.27
F -3.82 -0.24 -0.05
C -2.59 0.06 -0.50
H 4.14 -0.32 -0.43
O -1.08 2.92 0.24
N 2.93 -1.96 -0.21
H -0.39 -1.93 0.29
H 2.34 1.36 -0.19
H 1.52 -3.44 0.04
C 0.80 -0.13 0.08
C -0.30 0.84 0.24
H -2.16 1.20 1.22
C -1.68 0.40 0.66
H -1.63 -0.48 1.30
F -2.16 -1.00 -1.19
C 1.68 -2.37 -0.01
H -0.70 3.78 0.07
F -2.72 1.07 -1.36
SMILES: O/N=C(\CC(F)(F)F)c1ccncc1

17
C5H7F2NO2
C -0.12 -0.09 -2.14
C 0.17 -0.79 0.98
F -0.92 0.25 -3.18
O 1.94 0.95 1.74
H 2.58 1.66 1.85
H -0.28 1.83 -1.25
N 1.26 1.35 0.58
H -1.93 -0.34 1.50
F 1.16 0.12 -2.54
O -0.76 -1.70 0.38
H -1.18 -1.72 2.46
C -1.14 -1.07 1.60
H -0.24 -1.15 -1.95
C 0.38 0.48 0.24
H 1.04 -1.24 1.42
H -1.51 0.65 -0.74
C -0.45 0.79 -0.96
SMILES: O/N=C(/CC(F)F)[C@H]1CO1